Geometry and vibrations, computed (gas phase, Å, at the energy minimum)

**OC[C@@H]1CCc2cccc(F)c21, C10H11FO**

Harmonic vibrations (cm^-1): 80, 85, 142, 186, 225, 236, 280, 321, 365, 465, 489, 505, 548, 572, 608, 632, 716, 768, 789, 807, 849, 898, 909, 964, 978, 989, 1004, 1031, 1073, 1082, 1109, 1171, 1179, 1191, 1202, 1220, 1268, 1279, 1293, 1313, 1340, 1347, 1365, 1396, 1421, 1480, 1500, 1500, 1512, 1514, 1634, 1666, 3027, 3053, 3055, 3065, 3096, 3102, 3117, 3185, 3200, 3216, 3822
Zero-point energy: 5.172 eV
Entropy at 298.15 K (vibrations below 60 cm^-1 counted as 60): 412.4 J/(mol K)
Rotational constants (GHz): 1.345, 0.906, 0.666

23
OC[C@@H]1CCc2cccc(F)c21
O -0.730 -2.450 -0.095
C -0.202 -1.943 -1.310
C 0.685 -0.718 -1.099
C 1.829 -0.971 -0.092
C 1.339 -0.444 1.271
C 0.272 0.554 0.898
C -0.346 1.512 1.692
C -1.320 2.331 1.127
C -1.681 2.196 -0.212
C -1.053 1.226 -0.973
F -1.395 1.086 -2.269
C -0.077 0.404 -0.443
H -1.326 -1.788 0.265
H -1.005 -1.704 -2.013
H 0.392 -2.751 -1.734
H 1.067 -0.421 -2.078
H 2.103 -2.024 -0.052
H 2.707 -0.406 -0.403
H 0.908 -1.247 1.869
H 2.140 0.011 1.853
H -0.072 1.629 2.731
H -1.804 3.088 1.729
H -2.430 2.829 -0.664

**OC[C@@H]1CN[C@H](NO)C1, C5H12N2O2**

Harmonic vibrations (cm^-1): 45, 140, 157, 231, 241, 284, 336, 363, 422, 502, 536, 610, 679, 767, 809, 843, 902, 916, 946, 964, 1000, 1016, 1059, 1078, 1087, 1117, 1148, 1171, 1222, 1230, 1255, 1297, 1307, 1326, 1347, 1351, 1378, 1394, 1412, 1433, 1490, 1496, 1505, 1519, 1532, 2979, 2996, 3031, 3070, 3074, 3081, 3081, 3126, 3458, 3565, 3621, 3838
Zero-point energy: 5.070 eV
Entropy at 298.15 K (vibrations below 60 cm^-1 counted as 60): 383.7 J/(mol K)
Rotational constants (GHz): 2.678, 1.209, 1.103

21
OC[C@@H]1CN[C@H](NO)C1
O 0.133 2.096 -0.359
C 0.063 1.413 -1.599
C -0.078 -0.098 -1.444
C -1.377 -0.470 -0.728
N -1.019 -0.220 0.669
C 0.304 -0.830 0.863
N 1.087 -0.183 1.891
O 0.305 -0.234 3.101
C 0.993 -0.681 -0.505
H -0.482 1.640 0.237
H 0.987 1.640 -2.133
H -0.772 1.792 -2.198
H -0.034 -0.545 -2.437
H -1.636 -1.519 -0.922
H -2.220 0.152 -1.029
H -1.694 -0.571 1.333
H 0.216 -1.880 1.152
H 1.113 0.809 1.663
H 0.912 -0.641 3.721
H 1.344 -1.650 -0.854
H 1.856 -0.022 -0.424

**OC[C@@H]1CN[C@@H](O)c2cc[nH]c21, C8H12N2O2**

Harmonic vibrations (cm^-1): 78, 93, 145, 163, 205, 265, 286, 312, 374, 411, 427, 475, 534, 575, 606, 619, 647, 676, 722, 776, 801, 855, 864, 901, 920, 944, 996, 1008, 1029, 1063, 1088, 1113, 1138, 1160, 1192, 1221, 1233, 1244, 1262, 1290, 1307, 1351, 1364, 1389, 1411, 1431, 1459, 1490, 1496, 1506, 1512, 1524, 1540, 1639, 2981, 2994, 3030, 3054, 3086, 3087, 3252, 3276, 3536, 3638, 3683, 3835
Zero-point energy: 5.553 eV
Entropy at 298.15 K (vibrations below 60 cm^-1 counted as 60): 416.7 J/(mol K)
Rotational constants (GHz): 1.186, 1.050, 0.678

24
OC[C@@H]1CN[C@@H](O)c2cc[nH]c21
O -1.314 2.181 0.473
C -2.047 0.997 0.681
C -1.184 -0.269 0.644
C -0.143 -0.278 1.768
N 0.926 0.675 1.450
C 1.784 0.244 0.354
O 2.688 -0.795 0.738
C 0.920 -0.167 -0.788
C 1.241 -0.379 -2.160
C 0.075 -0.732 -2.789
N -0.930 -0.746 -1.852
C -0.422 -0.409 -0.629
H -0.425 2.026 0.828
H -2.810 0.948 -0.100
H -2.567 1.024 1.647
H -1.852 -1.124 0.789
H -0.608 0.036 2.702
H 0.241 -1.295 1.908
H 1.508 0.823 2.264
H 2.421 1.088 0.095
H 2.305 -1.629 0.460
H 2.205 -0.277 -2.626
H -0.123 -0.975 -3.817
H -1.889 -0.966 -2.039

**OC[C@@H]1CN[C@H](O)c2cc[nH]c21, C8H12N2O2**

Harmonic vibrations (cm^-1): 67, 139, 146, 152, 192, 233, 265, 281, 324, 355, 419, 462, 470, 550, 572, 584, 651, 666, 703, 734, 763, 845, 861, 925, 949, 979, 997, 1016, 1050, 1083, 1093, 1113, 1124, 1165, 1192, 1225, 1239, 1249, 1257, 1265, 1305, 1315, 1353, 1388, 1408, 1429, 1455, 1460, 1499, 1504, 1511, 1523, 1541, 1636, 2952, 3008, 3031, 3057, 3086, 3088, 3249, 3274, 3550, 3661, 3835, 3859
Zero-point energy: 5.538 eV
Entropy at 298.15 K (vibrations below 60 cm^-1 counted as 60): 422.5 J/(mol K)
Rotational constants (GHz): 1.317, 0.905, 0.587

24
OC[C@@H]1CN[C@H](O)c2cc[nH]c21
O -1.196 0.966 -2.672
C -1.638 1.017 -1.315
C -1.073 -0.186 -0.589
C -1.574 -0.226 0.854
N -0.869 -1.266 1.594
C 0.526 -0.971 1.851
O 0.716 0.004 2.888
C 1.163 -0.537 0.577
C 2.535 -0.392 0.225
C 2.567 0.042 -1.078
N 1.275 0.165 -1.521
C 0.415 -0.177 -0.518
H -1.596 1.694 -3.149
H -2.731 0.993 -1.271
H -1.289 1.936 -0.835
H -1.415 -1.087 -1.107
H -2.638 -0.459 0.871
H -1.443 0.770 1.302
H -1.327 -1.435 2.479
H 0.981 -1.879 2.244
H 0.853 0.852 2.462
H 3.390 -0.588 0.848
H 3.398 0.272 -1.720
H 0.968 0.491 -2.420

**OC[C@@H]1CN[C@H]2CCCNC[C@@H]2C1, C10H20N2O**

Harmonic vibrations (cm^-1): 62, 91, 113, 132, 159, 200, 249, 277, 294, 302, 335, 348, 380, 409, 434, 479, 512, 559, 590, 610, 706, 752, 781, 845, 868, 885, 890, 923, 940, 997, 1011, 1034, 1038, 1058, 1070, 1093, 1108, 1120, 1134, 1150, 1164, 1180, 1190, 1200, 1215, 1238, 1257, 1279, 1289, 1307, 1318, 1328, 1337, 1345, 1361, 1371, 1384, 1391, 1393, 1399, 1408, 1417, 1424, 1426, 1480, 1484, 1489, 1498, 1500, 1503, 1509, 1511, 1515, 2889, 2918, 2992, 3004, 3010, 3012, 3017, 3021, 3030, 3037, 3051, 3054, 3064, 3070, 3084, 3084, 3101, 3528, 3536, 3839
Zero-point energy: 8.269 eV
Entropy at 298.15 K (vibrations below 60 cm^-1 counted as 60): 456.6 J/(mol K)
Rotational constants (GHz): 1.858, 0.420, 0.361

33
OC[C@@H]1CN[C@H]2CCCNC[C@@H]2C1
O -1.307 -2.046 -4.013
C -0.203 -1.888 -3.134
C -0.594 -1.327 -1.779
C -1.230 0.047 -1.898
N -1.592 0.520 -0.571
C -0.440 0.750 0.299
C -0.960 1.310 1.621
C 0.016 2.178 2.411
C 1.443 1.625 2.516
N 1.586 0.179 2.582
C 1.591 -0.488 1.291
C 0.292 -0.583 0.485
C 0.618 -1.226 -0.864
H -1.908 -2.682 -3.621
H 0.327 -2.836 -3.003
H 0.475 -1.199 -3.639
H -1.330 -1.997 -1.318
H -0.510 0.716 -2.400
H -2.125 0.001 -2.515
H -2.130 1.373 -0.643
H 0.263 1.471 -0.160
H -1.854 1.906 1.419
H -1.300 0.470 2.230
H -0.393 2.316 3.415
H 0.069 3.174 1.965
H 2.025 1.950 1.652
H 1.924 2.067 3.390
H 0.910 -0.235 3.210
H 2.341 0.024 0.680
H 1.962 -1.505 1.438
H -0.408 -1.237 1.019
H 1.061 -2.212 -0.701
H 1.382 -0.617 -1.364

**OC[C@@H]1CN[C@H]2CCCNC[C@H]2C1, C10H20N2O**

Harmonic vibrations (cm^-1): 64, 96, 112, 147, 181, 234, 255, 263, 271, 325, 331, 366, 392, 416, 439, 482, 509, 556, 584, 664, 746, 769, 787, 855, 860, 876, 902, 924, 949, 972, 991, 1000, 1055, 1059, 1070, 1088, 1097, 1120, 1131, 1149, 1154, 1162, 1190, 1195, 1222, 1249, 1256, 1269, 1282, 1292, 1319, 1334, 1342, 1352, 1358, 1374, 1379, 1386, 1389, 1401, 1407, 1413, 1423, 1437, 1484, 1487, 1490, 1492, 1495, 1502, 1507, 1510, 1514, 2926, 2929, 2995, 2996, 2997, 3001, 3014, 3020, 3037, 3051, 3052, 3065, 3070, 3072, 3083, 3086, 3092, 3500, 3536, 3856
Zero-point energy: 8.278 eV
Entropy at 298.15 K (vibrations below 60 cm^-1 counted as 60): 451.9 J/(mol K)
Rotational constants (GHz): 1.768, 0.441, 0.388

33
OC[C@@H]1CN[C@H]2CCCNC[C@H]2C1
O -1.399 4.204 -1.020
C -1.703 2.860 -1.367
C -0.863 1.837 -0.623
C 0.619 1.949 -0.972
N 1.451 0.941 -0.332
C 0.993 -0.431 -0.553
C 1.935 -1.349 0.232
C 1.396 -2.727 0.616
C 0.532 -2.719 1.873
N -0.796 -2.155 1.672
C -0.813 -0.760 1.241
C -0.499 -0.653 -0.255
C -1.327 0.425 -0.958
H -0.542 4.425 -1.388
H -1.596 2.706 -2.447
H -2.755 2.724 -1.119
H -0.982 2.022 0.451
H 1.014 2.929 -0.699
H 0.732 1.840 -2.057
H 1.488 1.121 0.664
H 1.125 -0.626 -1.624
H 2.221 -0.835 1.156
H 2.856 -1.451 -0.342
H 2.249 -3.375 0.823
H 0.846 -3.185 -0.208
H 0.394 -3.744 2.218
H 1.093 -2.183 2.656
H -1.314 -2.240 2.536
H -0.125 -0.133 1.831
H -1.819 -0.379 1.424
H -0.789 -1.616 -0.680
H -1.238 0.284 -2.041
H -2.384 0.297 -0.709